**Heats of reaction (computed, isolated molecules, 298.15 K, machine-learned potential, ±0.5 kcal/mol)**

| reaction | heat of reaction (kcal/mol) | Gibbs energy of reaction (kcal/mol) |
| --- | --- | --- |
| BCC(C)=O + methane, C → BCC + acetaldehyde, CC=O | 11.4 | 9.2 |
| BCC(C)=O + methanol, CO → BCC(C)(O)OC | -8.5 | 5.2 |
| BCC(C)=O + chlorine, ClCl → BCC(=O)CCl + hydrogen chloride, Cl | -28.3 | -26.7 |
| BCC(C)=O + hydroxylamine, NO → BCC(C)=NO + water, O | -10.0 | -8.6 |
| BCC(C)=O + water, O → BCC(C)(O)O | -5.1 | 7.2 |
| BCC(C)=O + methylamine, CN → BCC(C)=NC + water, O | 0.5 | 1.1 |
| BCC(C)=O + hydrogen cyanide, C#N → BCC(C)(O)C#N | -9.8 | 2.0 |